Computed isomers (isolated molecules, 298.15 K, from a machine-learned potential, ±2 kJ/mol)

C8H14O2S

isomer                        ΔH relative to the lowest isomer listed (kJ/mol)
CSCC(=O)/C=C(\O)C(C)C         0
C=C[C@@H](CCO)O/C=C\SC        177
C=C[C@@H](CC)O/C=C/[S@](C)=O  223
C=CO[C@@H](/C=C\SC)COC        220
C=CO[C@@H](/C=C/[S@](C)=O)CC  218
C[S@@](=O)/C=C/OCC1CCC1       249
CC(C)CC#CCS(C)(=O)=O          173
CC(C)(C)CC(=O)C(=O)CS         18

C10H18O2

isomer                         ΔH relative to the lowest isomer listed (kJ/mol)
CCO[C@@H]1CCC[C@H]2CCO[C@H]21  72
CC(=O)CC/C(O)=C/C(C)(C)C       40
C=C[C@@H](CO)C[C@@H](C=C)COC   218
C=C[C@@H](COC)C[C@H](C=C)OC    247
CC#CC(CC(C)C)(OC)OC            253
C=CO[C@@H](/C=C/C(C)C)COC      223
C=C(C)C[C@@H](C)OC(=O)CCC      19
COC(=O)CC1CCCCCC1              0